Tautomers (computed, gas phase, 298.15 K, ±0.5 kcal/mol):

tautomer A                   tautomer B                   ΔH (A to B) (kcal/mol)  ΔG (A to B) (kcal/mol)
NC(=O)CC=CC(=O)CS            N=C(O)CC=CC(O)=CS            16.5                    16.3
NC(=O)CC=CC(=O)CS            NC(O)=CC=CC(O)=CS            22.9                    22.8
NC(=O)CC=CC(=O)CS            N=C(O)C=CCC(O)C=S            25.3                    25.4
NC(=O)CC=CC(=O)CS            NC(=O)C=CCC(O)C=S            14.6                    15.1
C=Cn1cnc(C(N)=O)n1           C=Cn1cnc(C(=N)O)n1           11.8                    12.2
CC(C)(C)c1cnc(C(N)=O)cn1     CC(C)(C)c1cnc(C(=N)O)cn1     11.8                    12.4
C=CC=CC(=O)C1CC1             C=CC=CC(O)=C1CC1             20.6                    20.4
CC(=O)c1cccnc1-c1ccc(Cl)cc1  C=C(O)c1cccnc1-c1ccc(Cl)cc1  11.3                    11.8
COP(=O)(OC)OCCCC(=O)O        COP(=O)(OC)OCCC=C(O)O        19.0                    19.8
O=C(CF)c1cccc(Br)c1          OC(=CF)c1cccc(Br)c1          7.7                     7.9
CN=NCOC(C)=O                 C=C(O)OCN=NC                 25.8                    26.5
COc1nccc(Cc2ccccc2)n1        COC1=NC(=Cc2ccccc2)C=CN1     12.7                    12.2
COc1nccc(Cc2ccccc2)n1        COC1=NC=CC(=Cc2ccccc2)N1     11.7                    11.5
O=C(NCBr)c1cccc(CO)c1        OCc1cccc(C(O)=NCBr)c1        11.6                    11.9
O=CCC(O)(O)c1ccc(F)cc1       OC=CC(O)(O)c1ccc(F)cc1       7.3                     7.6